## Bonds broken and formed (computed, gas phase, 298.15 K, bond dissociation enthalpies in kJ/mol, from a machine-learned potential, ±2 kJ/mol)

N#CCOCC(=O)O + hydrogen peroxide (OO) → O=C(O)CO + N#CCOO: ΔH -19.1 kJ/mol
  broken: C-O in N#CCOCC(=O)O 342.8, O-O in hydrogen peroxide (OO) 209.5
  formed: C-O in O=C(O)CO 379.1, O-O in N#CCOO 192.3